**Effects of one substituent (calculated, gas phase, 298.15 K, ±2 kJ/mol)**

**Bond dissociation enthalpy**

| substituent | molecule | product | bond dissociation enthalpy (kJ/mol) |
| --- | --- | --- | --- |
| phenyl | CC(C)(C)CSCc1ccccc1 | CC(C)(C)C[S] + [CH2]c1ccccc1 | 257.3 |
| methoxycarbonyl | COC(=O)CSCC(C)(C)C | [CH2]C(=O)OC + CC(C)(C)C[S] | 285.0 |
| cyano | CC(C)(C)CSCC#N | CC(C)(C)C[S] + [CH2]C#N | 268.4 |
| trifluoromethyl | CC(C)(C)CSCC(F)(F)F | CC(C)(C)C[S] + [CH2]C(F)(F)F | 308.0 |
| acetamido | CC(=O)NCSCC(C)(C)C | [CH2]NC(C)=O + CC(C)(C)C[S] | 284.9 |
| cyclopropyl | CC(C)(C)CSCC1CC1 | CC(C)(C)C[S] + [CH2]C1CC1 | 291.9 |
| H | CSCC(C)(C)C | [CH3] + CC(C)(C)C[S] | 302.1 |
| mercapto | CC(C)(C)CSCS | CC(C)(C)C[S] + [CH2]S | 278.7 |
| 4-aminophenyl | CC(C)(C)CSCc1ccc(N)cc1 | CC(C)(C)C[S] + [CH2]c1ccc(N)cc1 | 254.5 |
| vinyl | C=CCSCC(C)(C)C | [CH2]C=C + CC(C)(C)C[S] | 247.7 |
| tert-butyl | CC(C)(C)CSCC(C)(C)C | [CH2]C(C)(C)C + CC(C)(C)C[S] | 305.8 |
| aminomethyl | CC(C)(C)CSCCN | CC(C)(C)C[S] + [CH2]CN | 308.0 |
| dimethylamino | CN(C)CSCC(C)(C)C | [CH2]N(C)C + CC(C)(C)C[S] | 275.8 |
| methyl | CCSCC(C)(C)C | [CH2]C + CC(C)(C)C[S] | 300.4 |
| methylthio | CSCSCC(C)(C)C | [CH2]SC + CC(C)(C)C[S] | 277.7 |
| benzyl | CC(C)(C)CSCCc1ccccc1 | CC(C)(C)C[S] + [CH2]Cc1ccccc1 | 309.1 |
| formyl | CC(C)(C)CSCC=O | CC(C)(C)C[S] + [CH2]C=O | 277.7 |
| nitro | CC(C)(C)CSC[N+](=O)[O-] | CC(C)(C)C[S] + [CH2][N+](=O)[O-] | 300.0 |
| amino | CC(C)(C)CSCN | CC(C)(C)C[S] + [CH2]N | 279.7 |
| chloro | CC(C)(C)CSCCl | CC(C)(C)C[S] + [CH2]Cl | 295.0 |
| carboxy | CC(C)(C)CSCC(=O)O | CC(C)(C)C[S] + [CH2]C(=O)O | 283.5 |
| fluoro | CC(C)(C)CSCF | CC(C)(C)C[S] + [CH2]F | 310.9 |
| carbamoyl | CC(C)(C)CSCC(N)=O | CC(C)(C)C[S] + [CH2]C(N)=O | 295.5 |
| acetoxy | CC(=O)OCSCC(C)(C)C | [CH2]OC(C)=O + CC(C)(C)C[S] | 302.6 |
| ethyl | CCCSCC(C)(C)C | [CH2]CC + CC(C)(C)C[S] | 302.6 |
| isopropyl | CC(C)CSCC(C)(C)C | [CH2]C(C)C + CC(C)(C)C[S] | 304.9 |
| methoxy | COCSCC(C)(C)C | [CH2]OC + CC(C)(C)C[S] | 296.9 |
| hydroxymethyl | CC(C)(C)CSCCO | CC(C)(C)C[S] + [CH2]CO | 311.6 |
| bromo | CC(C)(C)CSCBr | CC(C)(C)C[S] + [CH2]Br | 301.6 |
| methylsulfonyl | CC(C)(C)CSCS(C)(=O)=O | CC(C)(C)C[S] + [CH2]S(C)(=O)=O | 319.5 |
| hydroxy | CC(C)(C)CSCO | CC(C)(C)C[S] + [CH2]O | 298.8 |
| acetyl | CC(=O)CSCC(C)(C)C | [CH2]C(C)=O + CC(C)(C)C[S] | 283.3 |
| ethynyl | C#CCSCC(C)(C)C | C#C[CH2] + CC(C)(C)C[S] | 253.4 |

**Hydrolysis of the C(=O)-N bond with O**

| substituent | molecule | product | reaction enthalpy (kJ/mol) |
| --- | --- | --- | --- |
| acetoxy | COCNC(=O)C(N)OC(C)=O | CC(=O)OC(N)C(=O)O + COCN | 37.4 |
| methylthio | COCNC(=O)C(N)SC | COCN + CSC(N)C(=O)O | 25.5 |
| acetyl | COCNC(=O)C(N)C(C)=O | CC(=O)C(N)C(=O)O + COCN | 27.2 |
| nitro | COCNC(=O)C(N)[N+](=O)[O-] | COCN + NC(C(=O)O)[N+](=O)[O-] | 30.8 |
| methyl | COCNC(=O)C(C)N | CC(N)C(=O)O + COCN | 27.1 |
| H | COCNC(=O)CN | COCN + NCC(=O)O | 23.5 |
| phenyl | COCNC(=O)C(N)c1ccccc1 | COCN + NC(C(=O)O)c1ccccc1 | 32.7 |
| amino | COCNC(=O)C(N)N | COCN + NC(N)C(=O)O | 29.9 |
| dimethylamino | COCNC(=O)C(N)N(C)C | CN(C)C(N)C(=O)O + COCN | 36.2 |
| aminomethyl | COCNC(=O)C(N)CN | COCN + NCC(N)C(=O)O | 26.9 |
| ethynyl | C#CC(N)C(=O)NCOC | C#CC(N)C(=O)O + COCN | 29.7 |
| hydroxymethyl | COCNC(=O)C(N)CO | COCN + NC(CO)C(=O)O | 28.2 |
| carboxy | COCNC(=O)C(N)C(=O)O | COCN + NC(C(=O)O)C(=O)O | 35.3 |
| methoxycarbonyl | COCNC(=O)C(N)C(=O)OC | COC(=O)C(N)C(=O)O + COCN | 30.3 |
| methylsulfonyl | COCNC(=O)C(N)S(C)(=O)=O | COCN + CS(=O)(=O)C(N)C(=O)O | 38.9 |
| 4-methoxyphenyl | COCNC(=O)C(N)c1ccc(OC)cc1 | COCN + COc1ccc(C(N)C(=O)O)cc1 | 24.0 |
| mercapto | COCNC(=O)C(N)S | COCN + NC(S)C(=O)O | 27.7 |
| benzyl | COCNC(=O)C(N)Cc1ccccc1 | COCN + NC(Cc1ccccc1)C(=O)O | 30.1 |
| cyclopropyl | COCNC(=O)C(N)C1CC1 | COCN + NC(C(=O)O)C1CC1 | 29.4 |
| bromo | COCNC(=O)C(N)Br | COCN + NC(Br)C(=O)O | 30.0 |
| vinyl | C=CC(N)C(=O)NCOC | C=CC(N)C(=O)O + COCN | 28.2 |
| cyano | COCNC(=O)C(N)C#N | COCN + N#CC(N)C(=O)O | 31.1 |
| methoxy | COCNC(=O)C(N)OC | COC(N)C(=O)O + COCN | 33.5 |
| fluoro | COCNC(=O)C(N)F | COCN + NC(F)C(=O)O | 24.6 |
| isopropyl | COCNC(=O)C(N)C(C)C | CC(C)C(N)C(=O)O + COCN | 27.2 |
| formyl | COCNC(=O)C(N)C=O | COCN + NC(C=O)C(=O)O | 29.8 |
| chloro | COCNC(=O)C(N)Cl | COCN + NC(Cl)C(=O)O | 26.4 |
| tert-butyl | COCNC(=O)C(N)C(C)(C)C | CC(C)(C)C(N)C(=O)O + COCN | 24.3 |
| hydroxy | COCNC(=O)C(N)O | COCN + NC(O)C(=O)O | 35.1 |
| trifluoromethyl | COCNC(=O)C(N)C(F)(F)F | COCN + NC(C(=O)O)C(F)(F)F | 27.8 |
| ethyl | CCC(N)C(=O)NCOC | CCC(N)C(=O)O + COCN | 26.0 |

**Loss of hydrogen chloride**

| substituent | molecule | product | reaction enthalpy (kJ/mol) |
| --- | --- | --- | --- |
| mercapto | OCC(S)Cl | OC=CS + Cl | 32.0 |
| propynyl | CC#CC(Cl)CO | CC#CC=CO + Cl | 18.2 |
| carboxy | O=C(O)C(Cl)CO | O=C(O)C=CO + Cl | -6.1 |
| 4-chlorophenyl | OCC(Cl)c1ccc(Cl)cc1 | OC=Cc1ccc(Cl)cc1 + Cl | 40.4 |
| hydroxymethyl | OCC(Cl)CO | OC=CCO + Cl | 47.7 |
| acetyl | CC(=O)C(Cl)CO | CC(=O)C=CO + Cl | -1.7 |
| H | OCCCl | C=CO + Cl | 47.2 |
| methoxycarbonyl | COC(=O)C(Cl)CO | COC(=O)C=CO + Cl | -3.0 |
| methylthio | CSC(Cl)CO | CSC=CO + Cl | 34.1 |
| 4-fluorophenyl | OCC(Cl)c1ccc(F)cc1 | OC=Cc1ccc(F)cc1 + Cl | 41.2 |
| 2-furyl | OCC(Cl)c1ccco1 | OC=Cc1ccco1 + Cl | 20.4 |
| tert-butyl | CC(C)(C)C(Cl)CO | CC(C)(C)C=CO + Cl | 53.2 |
| phenyl | OCC(Cl)c1ccccc1 | OC=Cc1ccccc1 + Cl | 40.9 |
| silyl | OCC([SiH3])Cl | OC=C[SiH3] + Cl | 29.0 |
| ethynyl | C#CC(Cl)CO | C#CC=CO + Cl | 14.6 |